Reaction energies (computed, gas phase, 298.15 K, ±0.6 kcal/mol):

reaction	ΔH (kcal/mol)	ΔG (kcal/mol)	log10 K
O=C1CC(Cl)CCN1Cl + O -> O=C1CC(O)CCN1Cl + Cl	4.1	4.5	-3.3
O=C1CC(Cl)CCN1Cl -> O=C1CC=CCN1Cl + Cl	14.8	3.0	-2.2
O=C1CC(Cl)CCN1Cl + ClCl -> O=C1CC(Cl)C(Cl)CN1Cl + Cl	-28.0	-27.4	20.1
O=C1CC(Cl)CCN1Cl -> O=C1C=CCCN1Cl + Cl	13.2	2.4	-1.8
O=C1CC(Cl)CCN1Cl + ClCl -> O=C1C(Cl)C(Cl)CCN1Cl + Cl	-25.8	-25.2	18.5
O=C1CC(Cl)CCN1O + O -> O=C1CC(O)CCN1O + Cl	4.2	4.7	-3.5
O=C1CC(Cl)CCN1O + ClCl -> O=C1CC(Cl)CC(Cl)N1O + Cl	-30.2	-29.7	21.7
O=C1CC(Cl)CCN1O -> O=C1C=CCCN1O + Cl	13.7	3.0	-2.2
O=C1CC(Cl)CCN1O -> O=C1CC=CCN1O + Cl	14.3	2.7	-2.0
O=C1CC(Cl)CCN1O + ClCl -> O=C1CC(Cl)C(Cl)CN1O + Cl	-28.0	-27.5	20.1
O=C1CC(Cl)CCN1c1ccccc1 + O[N+](=O)[O-] -> O=C1CC(Cl)CCN1c1ccccc1[N+](=O)[O-] + O	-28.5	-26.7	19.5
O=C1CC(Cl)CCN1c1ccccc1 + ClCl -> O=C1CC(Cl)C(Cl)CN1c1ccccc1 + Cl	-28.9	-28.1	20.6
O=C1CC(Cl)CCN1c1ccccc1 + O[N+](=O)[O-] -> O=C1CC(Cl)CCN1c1ccc([N+](=O)[O-])cc1 + O	-30.8	-29.3	21.5
O=C1CC(Cl)CCN1c1ccccc1 -> O=C1CC=CCN1c1ccccc1 + Cl	14.8	3.0	-2.2
O=C1CC(Cl)CCN1c1ccccc1 -> O=C1C=CCCN1c1ccccc1 + Cl	12.6	1.7	-1.2
O=C1CC(Cl)CCN1c1ccccc1 + ClCl -> O=C1CC(Cl)CCN1c1cccc(Cl)c1 + Cl	-29.3	-28.6	21.0
O=C1CC(Cl)CCN1c1ccccc1 + ClCl -> O=C1CC(Cl)CCN1c1ccc(Cl)cc1 + Cl	-29.3	-28.7	21.0
O=C1CC(Cl)CCN1c1ccccc1 + O -> O=C1CC(O)CCN1c1ccccc1 + Cl	4.4	4.7	-3.5
O=C1CC(F)CCN1Br + ClCl -> O=C1C(Cl)C(F)CCN1Br + Cl	-25.1	-24.5	17.9
O=C1CC(F)CCN1Br + ClCl -> O=C1CC(F)C(Cl)CN1Br + Cl	-27.8	-27.2	19.9
O=C1CC(F)CCN1C(F)(F)F + ClCl -> O=C1CC(F)CC(Cl)N1C(F)(F)F + Cl	-29.2	-28.2	20.7
O=C1CC(F)CCN1C(F)(F)F + ClCl -> O=C1CC(F)C(Cl)CN1C(F)(F)F + Cl	-27.8	-27.0	19.8
O=C1CC(O)CCN1 -> O=C1CC=CCN1 + O	10.0	-2.0	1.5
O=C1CC(O)CCN1 + ClCl -> O=C1CC(O)C(Cl)CN1 + Cl	-30.4	-29.7	21.8
O=C1CC(O)CCN1 + ClCl -> O=C1CC(O)CC(Cl)N1 + Cl	-32.0	-31.5	23.1
O=C1CC(O)CCN1 -> O=C1C=CCCN1 + O	9.0	-2.2	1.6
O=C1CC(O)CCN1 -> O=C1CCNC(=O)C1 + [H][H]	16.2	6.9	-5.1
O=C1CC(O)CCN1Br + ClCl -> O=C1CC(O)CC(Cl)N1Br + Cl	-30.3	-29.7	21.8
O=C1CC(O)CCN1Br -> O=C1CCN(Br)C(=O)C1 + [H][H]	17.2	8.0	-5.9
O=C1CC(O)CCN1Br -> O=C1CC=CCN1Br + O	10.6	-1.6	1.2
O=C1CC(O)CCN1Br -> O=C1C=CCCN1Br + O	9.1	-2.1	1.6
O=C1CC(O)CCN1Br + ClCl -> O=C1CC(O)(Cl)CCN1Br + Cl	-34.0	-33.1	24.2
O=C1CC(O)CCN1C(F)(F)F -> O=C1CC=CCN1C(F)(F)F + O	10.5	-1.4	1.0
O=C1CC(O)CCN1C(F)(F)F -> O=C1CCN(C(F)(F)F)C(=O)C1 + [H][H]	17.5	8.4	-6.2
O=C1CC(O)CCN1C(F)(F)F + ClCl -> O=C1CC(O)CC(Cl)N1C(F)(F)F + Cl	-29.5	-28.7	21.0
O=C1CC(O)CCN1C(F)(F)F -> O=C1C=CCCN1C(F)(F)F + O	8.4	-3.0	2.2
O=C1CC(O)CCN1C(F)(F)F + ClCl -> O=C1C(Cl)C(O)CCN1C(F)(F)F + Cl	-26.8	-25.7	18.9
O=C1CC(O)CCN1C1CC1 + ClCl -> O=C1C(Cl)C(O)CCN1C1CC1 + Cl	-27.8	-26.9	19.8
O=C1CC(O)CCN1C1CC1 -> O=C1CCN(C2CC2)C(=O)C1 + [H][H]	16.1	7.0	-5.1
O=C1CC(O)CCN1C1CC1 + [H][H] -> CC(C)N1CCC(O)CC1=O	-38.8	-30.9	22.6
O=C1CC(O)CCN1C1CC1 + ClCl -> O=C1CC(O)(Cl)CCN1C1CC1 + Cl	-34.9	-33.9	24.8
O=C1CC(O)CCN1C1CC1 -> O=C1C=CCCN1C1CC1 + O	8.6	-2.7	2.0
O=C1CC(O)CCN1C1CC1 -> O=C1CC=CCN1C1CC1 + O	10.3	-1.6	1.1
O=C1CC(O)CCN1C1CC1 + [H][H] -> CCCN1CCC(O)CC1=O	-37.7	-30.0	22.0
O=C1CC(O)CCN1CO + ClCl -> O=C1CC(O)C(Cl)CN1CO + Cl	-30.5	-30.0	22.0
O=C1CC(O)CCN1CO -> O=CN1CCC(O)CC1=O + [H][H]	10.0	1.1	-0.8
O=C1CC(O)CCN1CO -> O=C1C=CCCN1CO + O	8.7	-2.6	1.9
O=C1CC(O)CCN1CO -> O=C1CC=CCN1CO + O	9.8	-2.0	1.5
O=C1CC(O)CCN1CO -> O=C1CCN(CO)C(=O)C1 + [H][H]	16.4	7.2	-5.3
O=C1CC(O)CCN1CO + ClCl -> O=C1CC(O)CC(Cl)N1CO + Cl	-31.5	-31.1	22.8
O=C1CC(O)CCN1Cc1ccccc1 + ClCl -> O=C1CC(O)CCN1Cc1cccc(Cl)c1 + Cl	-29.6	-28.8	21.1
O=C1CC(O)CCN1Cc1ccccc1 + ClCl -> O=C1C(Cl)C(O)CCN1Cc1ccccc1 + Cl	-27.7	-26.7	19.6
O=C1CC(O)CCN1Cc1ccccc1 + C -> CN1CCC(O)CC1=O + Cc1ccccc1	4.6	0.8	-0.6
O=C1CC(O)CCN1Cc1ccccc1 -> O=C1C=CCCN1Cc1ccccc1 + O	8.8	-2.6	1.9
O=C1CC(O)CCN1Cc1ccccc1 + O[N+](=O)[O-] -> O=C1CC(O)CCN1Cc1ccccc1[N+](=O)[O-] + O	-28.8	-26.7	19.5
O=C1CC(O)CCN1Cc1ccccc1 -> O=C1CCN(Cc2ccccc2)C(=O)C1 + [H][H]	15.4	6.3	-4.6
O=C1CC(O)CCN1Cc1ccccc1 + ClCl -> O=C1CC(O)C(Cl)CN1Cc1ccccc1 + Cl	-30.9	-30.2	22.1
O=C1CC(O)CCN1Cc1ccccc1 + O[N+](=O)[O-] -> O=C1CC(O)CCN1Cc1cccc([N+](=O)[O-])c1 + O	-31.1	-29.4	21.5
O=C1CC(O)CCN1O + ClCl -> O=C1CC(O)C(Cl)CN1O + Cl	-29.5	-28.9	21.2
O=C1CC(O)CCN1O + ClCl -> O=C1C(Cl)C(O)CCN1O + Cl	-26.9	-26.1	19.1
O=C1CC(O)CCN1O -> O=C1C=CCCN1O + O	9.5	-1.7	1.2
O=C1CC(O)CCN1O -> O=C1CCN(O)C(=O)C1 + [H][H]	17.1	7.8	-5.7
O=C1CC(O)CCN1O -> O=C1CC=CCN1O + O	10.1	-2.0	1.5